Calculated forces (kcal/mol/Å, ±0.2) and positions (Å), distorted molecules. Atoms in the order of the SMILES, hydrogens last

C[C@H](O)S(C)(=O)=O:

Energy above the relaxed shape: 53.9 kcal/mol

15
forces, positions
C 77.1 -4.3 -176.3 0.507 1.113 -1.064
C 79.9 81.6 76.2 0.449 0.800 0.275
O 24.8 -77.2 135.8 1.714 0.363 0.550
S -51.4 -143.3 20.9 -0.804 -0.119 0.899
C -37.4 47.0 27.7 -0.834 -1.700 -0.139
O 4.9 31.2 -39.5 -0.518 -0.549 2.275
O -27.7 38.5 5.7 -2.030 0.473 0.530
H -71.4 27.7 -39.9 -0.399 1.476 -1.308
H -27.9 21.8 40.4 0.847 0.264 -1.809
H -32.5 -24.0 44.9 1.297 1.885 -1.481
H -15.9 -21.4 2.9 0.350 1.814 0.779
H 16.5 34.0 -90.5 1.636 -0.029 1.589
H 3.8 16.9 1.1 -1.568 -2.420 0.252
H -8.0 3.2 -12.5 -1.038 -1.394 -1.142
H 65.3 -32.0 3.0 0.102 -2.086 -0.083

C#CCCC(=O)/C=C/Oc1ccccc1:

Energy above the relaxed shape: 38.8 kcal/mol

27
forces, positions
C -67.1 32.6 -132.6 4.661 0.330 5.042
C 27.8 -11.0 40.8 4.116 0.563 3.979
C -7.7 37.7 -26.7 3.515 0.816 2.708
C 4.9 14.9 -6.7 2.175 0.144 2.535
C -13.8 -69.8 51.1 1.485 0.501 1.230
O 58.0 67.4 -63.2 1.965 1.072 0.329
C -95.0 8.0 -80.2 0.231 -0.159 1.045
C 45.3 -24.5 87.1 -0.522 0.054 -0.157
O 34.9 13.0 25.9 -1.758 -0.523 -0.300
C 58.3 13.2 -68.8 -2.282 -0.508 -1.535
C -48.4 11.1 55.4 -3.593 -0.304 -1.710
C -74.6 -0.7 -18.0 -4.139 -0.242 -2.985
C 99.4 -13.1 95.8 -3.445 -0.400 -4.143
C -28.5 7.1 -100.8 -2.013 -0.631 -3.917
C -33.6 -17.4 54.6 -1.411 -0.585 -2.713
H 52.5 -28.3 109.4 5.060 0.095 5.883
H -5.6 -9.5 10.3 3.407 1.909 2.545
H 7.0 -15.8 -2.3 4.176 0.611 1.877
H -2.8 -6.1 -4.3 2.276 -0.931 2.628
H -9.1 2.4 15.8 1.509 0.456 3.313
H -4.8 -11.9 15.7 -0.240 -0.734 1.800
H -13.2 -1.7 -6.2 -0.055 0.667 -0.920
H 13.9 -7.7 -42.4 -4.185 -0.144 -0.739
H 26.5 3.6 16.3 -5.250 -0.155 -3.140
H -26.1 -0.9 -64.2 -3.887 -0.431 -5.048
H -9.3 6.8 40.1 -1.442 -0.813 -4.891
H 11.2 0.4 -1.9 -0.376 -0.804 -2.577

CC#CC[C@H](CO)[C@@H]1CO1:

Energy above the relaxed shape: 6.3 kcal/mol

22
forces, positions
C 0.7 24.1 22.4 -1.150 2.509 2.984
C 4.9 45.3 39.4 -1.171 1.430 2.015
C 2.6 -25.0 -21.5 -1.172 0.543 1.234
C -3.9 -15.1 -40.8 -1.160 -0.506 0.271
C -35.9 4.9 -4.9 -0.183 -0.270 -0.930
C 21.3 -4.3 23.3 -0.362 -1.351 -2.017
O 21.0 -7.1 9.2 -0.128 -2.645 -1.492
C 54.0 -30.4 -5.0 1.185 -0.080 -0.435
C -20.2 -8.1 4.9 2.400 -0.261 -1.279
O -9.2 20.1 6.1 2.031 -1.327 -0.398
H 5.3 -9.9 1.1 -2.095 3.079 2.983
H -5.5 1.1 -18.0 -0.962 2.161 4.026
H -4.3 -14.1 -4.1 -0.380 3.280 2.791
H 1.5 1.5 -1.9 -2.170 -0.635 -0.131
H 5.9 -10.3 8.8 -0.922 -1.459 0.704
H -6.3 4.7 0.7 -0.443 0.677 -1.406
H -6.6 1.5 -4.2 0.346 -1.146 -2.826
H -0.6 5.0 -2.2 -1.381 -1.366 -2.387
H -27.8 5.4 -13.2 0.781 -2.646 -1.091
H -1.3 0.2 -3.3 1.308 0.494 0.478
H 4.2 4.5 2.3 3.316 0.238 -1.020
H 0.0 6.0 1.0 2.293 -0.534 -2.324

C=CC[C@@H]1C=C[C@@H]([N+](=O)[O-])C=C1:

Energy above the relaxed shape: 14.1 kcal/mol

23
forces, positions
C -18.7 53.7 90.2 1.082 -0.060 -3.554
C 63.1 -32.6 -54.6 1.395 0.654 -2.416
C -24.1 20.4 27.9 0.478 1.189 -1.440
C -54.1 -20.3 -19.5 0.680 0.598 -0.009
C -46.9 -27.6 34.0 0.407 -0.876 -0.023
C 46.5 56.9 -27.9 -0.551 -1.505 0.755
C 25.2 -41.0 6.2 -1.368 -0.692 1.733
N -22.9 -42.9 -6.8 -1.138 -1.338 3.121
O 23.4 54.3 -3.5 -1.628 -2.499 3.268
O -1.2 -4.7 4.4 -0.492 -0.719 3.937
C 21.6 14.5 -19.0 -1.098 0.734 1.779
C 17.2 25.8 3.8 -0.208 1.309 0.968
H 42.3 -20.5 -36.7 1.804 -0.428 -4.169
H -17.3 -4.4 -7.1 0.059 -0.240 -3.764
H -40.1 -7.2 -11.2 2.511 0.825 -2.178
H 0.8 -4.7 -4.7 0.610 2.276 -1.321
H -2.0 -1.8 3.8 -0.551 1.038 -1.768
H 42.3 10.6 11.9 1.681 0.731 0.249
H 8.2 -0.5 -5.6 0.918 -1.500 -0.731
H -7.1 -9.4 3.9 -0.692 -2.558 0.657
H -36.5 -7.1 -2.1 -2.381 -0.892 1.553
H -10.0 9.6 11.9 -1.655 1.323 2.461
H -9.8 -21.2 0.8 -0.012 2.406 1.028